Enthalpies of isomers of C8H12S2, calculated (isolated molecules, 298.15 K, machine-learned potential, ±0.009 eV)

| isomer | ΔH relative to the lowest isomer listed (eV) |
| --- | --- |
| CS\C=C/C=C/C=C\SC | 0.000 |
| CS\C=C/C=C/C=C/SC | 0.005 |
| CS/C=C/C=C/C=C/SC | 0.010 |
| CS/C=C/C=C\C=C\SC | 0.067 |